Computed conformers of O=C(O)[C@@H]1CCN(Cc2ccccc2)C1 (gas phase, atoms numbered as in the SMILES, hydrogens last, ±0.4 kJ/mol)

conformer: shape | ΔE (kJ/mol)
- 1: O1-C2-O3-H16 -179°; O1-C2-C4-C5 -110°; C6-N7-C8-C9 63°; N7-C8-C9-C10 88°; hydrogen bond O3-H···N7 1.85 Å | 0.00
- 2: O1-C2-O3-H16 1°; O1-C2-C4-C5 8°; C6-N7-C8-C9 177°; N7-C8-C9-C10 123° | 0.06
- 3: O1-C2-O3-H16 1°; O1-C2-C4-C5 11°; C6-N7-C8-C9 66°; N7-C8-C9-C10 -126° | 0.27
- 4: O1-C2-O3-H16 1°; O1-C2-C4-C5 -3°; C6-N7-C8-C9 -176°; N7-C8-C9-C10 51° | 0.92
- 5: O1-C2-O3-H16 -1°; O1-C2-C4-C5 92°; C6-N7-C8-C9 177°; N7-C8-C9-C10 125° | 2.09